Geometry, computed (gas phase, Å, at the energy minimum)

13
C4H5N3O
O 2.8795 1.1574 0.6768
H -1.2343 1.0267 0.2280
H -0.2718 -1.8997 0.3778
N 1.7823 0.6838 1.3206
N 1.3059 1.2079 -0.7763
H -0.7399 0.2089 1.7153
C 0.8373 0.7192 0.4317
C -0.8232 -1.0544 -0.0169
C -1.6619 -1.2191 -1.0359
H -1.8163 -2.1898 -1.4827
H -2.2131 -0.3852 -1.4489
N 2.5217 1.4717 -0.6313
C -0.5663 0.2723 0.6417

Structure: C=CCc1nnon1

39
C16H16N4OS2
S 4.0577 -1.1098 0.7174
C 0.4260 -1.8055 -3.7816
C 2.4067 -0.6646 0.9240
H -2.2054 0.4773 1.5109
H -1.3208 -0.6021 3.2940
H -2.8356 2.2443 -0.0769
C -2.4222 -0.4694 -0.3860
C 0.3203 -0.1083 1.9863
H 0.1425 -0.0750 4.1179
N -0.6830 4.1252 2.6559
C 2.4967 -0.7495 -2.8424
N 0.4343 4.3284 2.0678
H -1.9181 -2.2146 0.7523
N 3.9926 -1.1039 -0.9483
H -1.3846 1.9498 -1.0243
C 1.6426 -1.9162 -3.2524
H -3.0771 -2.4918 -0.5786
C -2.7687 -1.8083 0.2060
N -1.5554 3.3159 2.0086
H 1.9842 0.1819 -3.0920
H 2.1062 -0.5836 3.0629
H -3.5864 -1.6789 0.9168
C -0.2660 0.0577 0.7024
C -1.7935 1.9342 -0.0165
H 3.4470 -0.7686 -3.3751
S 0.4973 3.4958 0.6120
C -1.7075 0.5070 0.5416
C -0.4814 0.0933 3.2435
H 2.0696 -2.8984 -3.0825
C 0.4816 -0.1503 -0.4434
C 1.6558 -0.4639 2.0867
O -2.6736 -0.1794 -1.5345
H 0.0204 -0.0437 -1.4180
H -0.1485 -2.6774 -4.0572
H -0.0278 -0.8384 -3.9577
C 2.7977 -0.7837 -1.3731
C -1.0644 2.8877 0.8693
H -0.8888 1.1025 3.3070
C 1.8295 -0.5156 -0.3430

Structure: C=CCc1nsc2cc(C)c([C@@H](Cc3nnns3)C(C)=O)cc12

18
C7H9NS
H 1.9073 -1.7060 -0.2789
C -0.7406 0.9032 1.5693
C -0.1728 -2.0641 -0.5553
N 1.2330 2.4454 -1.2249
C 0.1734 1.1485 0.4088
H -1.1732 1.8377 1.9207
C 0.3980 2.4079 -0.2034
H -0.2067 0.4479 2.4037
C -1.1421 -1.5590 -1.3144
H -1.1840 -0.5050 -1.5547
H -1.9152 -2.1961 -1.7179
S 1.7929 0.9240 -1.4928
C 0.9592 -1.2810 0.0583
H 0.9376 -1.4261 1.1422
H -0.1643 -3.1267 -0.3404
C 0.9196 0.1849 -0.2290
H -1.5548 0.2326 1.2943
H -0.0672 3.3318 0.1144

Structure: C=CCc1sncc1C